Calculated heats of reaction (gas phase, 298.15 K, from a machine-learned potential, ±2 kJ/mol)

| reaction | type | heat of reaction (kJ/mol) |
| --- | --- | --- |
| [C-]#[N+]Cc1ccco1 + chlorine, ClCl = [C-]#[N+]Cc1cc(Cl)co1 + hydrogen chloride, Cl | chlorination of the aromatic ring | -106.4 |
| [C-]#[N+]Cc1ccco1 + methane, C = 2-methylfuran, Cc1ccco1 + methyl isocyanide, [C-]#[N+]C | exchange of groups with methane | -0.2 |
| [C-]#[N+]Cc1ccco1 + nitric acid, O[N+](=O)[O-] = [C-]#[N+]Cc1cc([N+](=O)[O-])co1 + water, O | nitration of the aromatic ring with nitric acid | -107.7 |
| [C-]#[N+]Cc1ccco1 + chlorine, ClCl = [C-]#[N+]Cc1occc1Cl + hydrogen chloride, Cl | chlorination of the aromatic ring | -108.0 |
| C#CC[SiH2]C + hydrogen, [H][H] = C=CC[SiH2]C | hydrogenation of the C#C bond to C=C | -164.0 |
| C#CC[SiH2]C + methane, C = acetylene, C#C + CC[SiH2]C | exchange of groups with methane | 40.5 |
| C#CC[SiH2]C + chlorine, ClCl = C#CC(Cl)[SiH2]C + hydrogen chloride, Cl | chlorination of a saturated carbon | -101.7 |
| C#CC[SiH2]C + methane, C = propyne, C#CC + C[SiH2]C | exchange of groups with methane | 6.5 |
| C#CC[SiH2]C#C + hydrogen, [H][H] = C#C[SiH2]CC=C | hydrogenation of the C#C bond to C=C | -165.6 |
| C#CC[SiH2]C#C + methane, C = propyne, C#CC + C#C[SiH2]C | exchange of groups with methane | 3.1 |
| C#CC[SiH2]C#C + chlorine, ClCl = C#C[SiH2]C(Cl)C#C + hydrogen chloride, Cl | chlorination of a saturated carbon | -97.4 |
| C#CC[SiH2]C#C + hydrogen, [H][H] = C#CC[SiH2]C=C | hydrogenation of the C#C bond to C=C | -141.5 |
| C#CC[SiH2]CSC + chlorine, ClCl = C#CC(Cl)[SiH2]CSC + hydrogen chloride, Cl | chlorination of a saturated carbon | -100.2 |
| C#CC[SiH2]CSC + hydrogen, [H][H] = C=CC[SiH2]CSC | hydrogenation of the C#C bond to C=C | -164.7 |
| C#CC[SiH2]CSC + methane, C = propyne, C#CC + C[SiH2]CSC | exchange of groups with methane | 6.9 |
| C#CC[SiH2]CSC + methane, C = acetylene, C#C + CC[SiH2]CSC | exchange of groups with methane | 38.8 |
| C#CC[SiH2]OC + methane, C = acetylene, C#C + CC[SiH2]OC | exchange of groups with methane | 37.5 |
| C#CC[SiH2]OC + hydrogen, [H][H] = C=CC[SiH2]OC | hydrogenation of the C#C bond to C=C | -164.4 |
| C#CC[SiH2]OC + chlorine, ClCl = C#CC(Cl)[SiH2]OC + hydrogen chloride, Cl | chlorination of a saturated carbon | -101.8 |
| C#CC[SiH2]OC + methane, C = propyne, C#CC + CO[SiH2]C | exchange of groups with methane | 3.3 |
| C#C[SiH2]CO + hydrogen, [H][H] = C=C[SiH2]CO | hydrogenation of the C#C bond to C=C | -139.6 |
| C#C[SiH2]CO + chlorine, ClCl = C#C[SiH2]C(O)Cl + hydrogen chloride, Cl | chlorination of a saturated carbon | -135.1 |
| C#C[SiH2]CO = C#C[SiH2]C=O + hydrogen, [H][H] | loss of hydrogen from the alcohol | 98.7 |
| C=CCC[SiH2]CO + water, O = OCCCC[SiH2]CO | addition of water to the C=C bond | -38.5 |
| C=CCC[SiH2]CO + chlorine, ClCl = C=CC(Cl)C[SiH2]CO + hydrogen chloride, Cl | chlorination of a saturated carbon | -132.8 |
| C=CCC[SiH2]CO = C=CCC[SiH2]C=O + hydrogen, [H][H] | loss of hydrogen from the alcohol | 90.5 |
| C=CCC[SiH2]CO + hydrogen chloride, Cl = OC[SiH2]CCCCCl | addition of hydrogen chloride to the C=C bond | -63.0 |
| C=CCC[SiH2]OC + hydrogen chloride, Cl = CO[SiH2]CCC(C)Cl | addition of hydrogen chloride to the C=C bond | -78.0 |
| C=CCC[SiH2]OC + chlorine, ClCl = C=CCC[SiH2]OCCl + hydrogen chloride, Cl | chlorination of a saturated carbon | -131.9 |
| C=CCC[SiH2]OC + bromine, BrBr = CO[SiH2]CCC(Br)CBr | addition of bromine to the C=C bond | -127.3 |
| C=CCC[SiH2]OC + 1,3-butadiene, C=CC=C = CO[SiH2]CCC1CC=CCC1 | Diels-Alder reaction with 1,3-butadiene | -165.2 |
| C=CC[SiH2]CC + hydrogen, [H][H] = CCC[SiH2]CC | hydrogenation of the C=C bond | -119.2 |
| C=CC[SiH2]CC + methane, C = C=CC[SiH2]C + ethane, CC | exchange of groups with methane | -0.7 |
| C=CC[SiH2]CC + hydrogen chloride, Cl = CC[SiH2]CC(C)Cl | addition of hydrogen chloride to the C=C bond | -68.3 |
| C=CC[SiH2]CC + water, O = CC[SiH2]CC(C)O | addition of water to the C=C bond | -45.0 |
| C=CC[SiH2]S + bromine, BrBr = S[SiH2]CC(Br)CBr | addition of bromine to the C=C bond | -116.1 |
| C=CC[SiH2]S + chlorine, ClCl = C=CC(Cl)[SiH2]S + hydrogen chloride, Cl | chlorination of a saturated carbon | -112.6 |
| C=CC[SiH2]S + methane, C = ethylene, C=C + CC[SiH2]S | exchange of groups with methane | 29.5 |
| C=CC[SiH2]S + hydrogen chloride, Cl = CC(Cl)C[SiH2]S | addition of hydrogen chloride to the C=C bond | -70.4 |
| C=C[SiH2]C + hydrogen chloride, Cl = C[SiH2]C(C)Cl | addition of hydrogen chloride to the C=C bond | -65.4 |
| C=C[SiH2]C + hydrogen chloride, Cl = C[SiH2]CCCl | addition of hydrogen chloride to the C=C bond | -64.9 |
| C=C[SiH2]C + water, O = C[SiH2]CCO | addition of water to the C=C bond | -38.9 |
| C=C[SiH2]C + 1,3-butadiene, C=CC=C = C[SiH2]C1CC=CCC1 | Diels-Alder reaction with 1,3-butadiene | -158.9 |
| C=C[SiH2]CCF + chlorine, ClCl = C=C[SiH2]C(Cl)CF + hydrogen chloride, Cl | chlorination of a saturated carbon | -111.6 |
| C=C[SiH2]CCF + hydrogen bromide, Br = CC(Br)[SiH2]CCF | addition of hydrogen bromide to the C=C bond | -76.8 |
| C=C[SiH2]CCF + 1,3-butadiene, C=CC=C = FCC[SiH2]C1CC=CCC1 | Diels-Alder reaction with 1,3-butadiene | -158.4 |
| C=C[SiH2]CCF + methane, C = C=C[SiH2]C + CCF | exchange of groups with methane | 1.1 |